**Calculated bond dissociation enthalpy by substituent (isolated molecules, 298.15 K, machine-learned potential, ±0.5 kcal/mol)**

substituent,molecule,product,bond dissociation enthalpy (kcal/mol)
H,N#Cc1ccccc1 (benzonitrile),N#Cc1[c]cccc1 + [H],114.5
aminomethyl,N#Cc1cccc(CN)c1,N#Cc1[c]ccc(CN)c1 + [H],114.7
hydroxymethyl,N#Cc1cccc(CO)c1,N#Cc1[c]ccc(CO)c1 + [H],114.8
methyl,Cc1cccc(C#N)c1,Cc1cc[c]c(C#N)c1 + [H],114.8
chloromethyl,N#Cc1cccc(CCl)c1,N#Cc1[c]ccc(CCl)c1 + [H],114.9
trifluoromethyl,N#Cc1cccc(C(F)(F)F)c1,N#Cc1[c]ccc(C(F)(F)F)c1 + [H],115.0
cyano,N#Cc1cccc(C#N)c1,N#Cc1[c]ccc(C#N)c1 + [H],115.1
bromo,N#Cc1cccc(Br)c1,N#Cc1[c]ccc(Br)c1 + [H],115.2
mercapto,N#Cc1cccc(S)c1,N#Cc1[c]ccc(S)c1 + [H],115.3
chloro,N#Cc1cccc(Cl)c1,N#Cc1[c]ccc(Cl)c1 + [H],115.3
methoxy,COc1cccc(C#N)c1,COc1cc[c]c(C#N)c1 + [H],115.5